## Computed acidities of O=C(NC1CCCCC1)c1cccnc1 (isolated molecules, 298.15 K, ±3 kJ/mol)

ion formed: atom | deprotonation enthalpy (kJ/mol)
- O=C([N-]C1CCCCC1)c1cccnc1: N | 1455.1